Conformers of CN(C)[C@H]1CCS[C@@H]2OC[C@@H]2S1, computed (gas phase, atoms numbered as in the SMILES, hydrogens last, ±0.004 eV)

conformer: shape, relative energy (eV)
- 1: C1-N2-C4-C5 166°, 0.000
- 2: C1-N2-C4-C5 -54°, 0.154
- 3: C1-N2-C4-C5 171°, 0.158
- 4: C1-N2-C4-C5 169°, 0.179
- 5: C1-N2-C4-C5 -57°, 0.281